## Reaction enthalpies from bond strengths, computed (isolated molecules, 298.15 K, bond dissociation enthalpies in kcal/mol, from a machine-learned potential, ±0.5 kcal/mol)

O=CCC(=O)CBr + hydrogen peroxide (OO) -> OCBr + O=CCC(=O)O: ΔH -72.0 kcal/mol
  broken: C-C in O=CCC(=O)CBr 82.3, O-O in hydrogen peroxide (OO) 50.1
  formed: C-O in OCBr 95.0, C-O in O=CCC(=O)O 109.4